# Deprotonation enthalpies, computed (isolated molecules, 298.15 K, ±2 kJ/mol)

## Cc1ccc(C(=O)CC(=O)O)cc1

ion formed,atom,deprotonation enthalpy (kJ/mol)
Cc1ccc(C(=O)[CH-]C(=O)O)cc1,C,1374
Cc1ccc(C(=O)CC(=O)[O-])cc1,O,1407

## N#CC(=O)CC(=O)C(F)F

ion formed,atom,deprotonation enthalpy (kJ/mol)
N#CC(=O)[CH-]C(=O)C(F)F,C,1301
N#CC(=O)CC(=O)[C-](F)F,C,1464